Bonds broken and formed (calculated, gas phase, 298.15 K, bond dissociation enthalpies in kJ/mol, machine-learned potential, ±2 kJ/mol):

CC(C)OC(=O)CC(F)(F)F + OO → CC(C)OC(=O)CO + OC(F)(F)F: ΔH -260.4 kJ/mol
  broken: C-C in CC(C)OC(=O)CC(F)(F)F 391.5, O-O in OO 209.5
  formed: C-O in CC(C)OC(=O)CO 381.8, C-O in OC(F)(F)F 479.6

C=Cc1cccc(C(=O)CO)c1 + S → O=C(S)CO + C=Cc1ccccc1: ΔH 15.6 kJ/mol
  broken: C-C in C=Cc1cccc(C(=O)CO)c1 422.0, S-H in S 380.5
  formed: C-S in O=C(S)CO 316.0, C-H in C=Cc1ccccc1 470.9